**Conformers of C[Si](C)(C)/C=N\OC(=O)CCC(=O)O (computed, gas phase, atoms numbered as in the SMILES, hydrogens last, from a machine-learned potential, ±0.4 kJ/mol)**

| conformer | shape | relative energy (kJ/mol) |
| --- | --- | --- |
| 1 | C1-Si2-C5-N6 -61°; C5-N6-O7-C8 -177°; N6-O7-C8-O9 -177°; O7-C8-C10-C11 175°; C8-C10-C11-C12 -69° | 0.00 |
| 2 | C1-Si2-C5-N6 180°; C5-N6-O7-C8 -151°; N6-O7-C8-O9 9°; O7-C8-C10-C11 -152°; C8-C10-C11-C12 66° | 1.48 |
| 3 | C1-Si2-C5-N6 -178°; C5-N6-O7-C8 177°; N6-O7-C8-O9 179°; O7-C8-C10-C11 -178°; C8-C10-C11-C12 62° | 5.93 |
| 4 | C1-Si2-C5-N6 -61°; C5-N6-O7-C8 180°; N6-O7-C8-O9 0°; O7-C8-C10-C11 -180°; C8-C10-C11-C12 180° | 6.67 |